# Computed deprotonation enthalpies (isolated molecules, 298.15 K, machine-learned potential, ±0.5 kcal/mol)

## CS(=O)(=O)CSCN

| ion formed | atom | deprotonation enthalpy (kcal/mol) |
| --- | --- | --- |
| CS(=O)(=O)[CH-]SCN | C | 350.7 |
| [CH2-]S(=O)(=O)CSCN | C | 359.6 |

## O=C1NC(c2ccc(C(F)(F)F)cc2)C1Br

| ion formed | atom | deprotonation enthalpy (kcal/mol) |
| --- | --- | --- |
| O=C1[N-]C(c2ccc(C(F)(F)F)cc2)C1Br | N | 336.8 |
| O=C1NC(c2ccc(C(F)(F)F)cc2)[C-]1Br | C | 353.3 |

## C#CCC1(Cl)CSSC1Cl

| ion formed | atom | deprotonation enthalpy (kcal/mol) |
| --- | --- | --- |
| [C-]#CCC1(Cl)CSSC1Cl | C | 363.9 |

## C#CCC=COCCN

| ion formed | atom | deprotonation enthalpy (kcal/mol) |
| --- | --- | --- |
| [C-]#CCC=COCCN | C | 377.3 |
| C#CCC=COCC[NH-] | N | 390.5 |

## CCC(C)(C)C(N)=O

| ion formed | atom | deprotonation enthalpy (kcal/mol) |
| --- | --- | --- |
| CCC(C)(C)C([NH-])=O | N | 358.4 |

## O=CC1CCC(=O)C(Cl)C1

| ion formed | atom | deprotonation enthalpy (kcal/mol) |
| --- | --- | --- |
| O=C[C-]1CCC(=O)C(Cl)C1 | C | 348.8 |
| O=CC1CCC(=O)[C-](Cl)C1 | C | 351.9 |
| O=CC1C[CH-]C(=O)C(Cl)C1 | C | 353.7 |

## OC=CO

| ion formed | atom | deprotonation enthalpy (kcal/mol) |
| --- | --- | --- |
| [O-]C=CO | O | 352.9 |

## Nc1ccc(NC(=S)Nc2ccco2)cc1

| ion formed | atom | deprotonation enthalpy (kcal/mol) |
| --- | --- | --- |
| Nc1ccc(NC(=S)[N-]c2ccco2)cc1 | N | 330.8 |
| Nc1ccc([N-]C(=S)Nc2ccco2)cc1 | N | 333.8 |
| [NH-]c1ccc(NC(=S)Nc2ccco2)cc1 | N | 350.6 |